## Enthalpies of isomers, calculated (gas phase, 298.15 K)

### C23H38S (±0.015 eV)

| isomer | ΔH relative to the lowest isomer listed (eV) |
| --- | --- |
| CC(C)[C@H](Sc1ccccc1)[C@H]([C@@H](C)[C@H]1CC[C@@H](C)C1)C(C)(C)C | 0.070 |
| CC(C)[C@H](Sc1ccccc1)[C@H]([C@@H](C)[C@@H]1CC[C@H](C)C1)C(C)(C)C | 0.146 |
| CC(C)[C@H](Sc1ccccc1)[C@H]([C@H](C)[C@H]1CC[C@@H](C)C1)C(C)(C)C | 0.000 |
| CC(C)[C@H](Sc1ccccc1)[C@@H]([C@H](C)[C@H]1CC[C@H](C)C1)C(C)(C)C | 0.106 |

### C14H20N6O2 (±0.014 eV)

| isomer | ΔH relative to the lowest isomer listed (eV) |
| --- | --- |
| C[C@H]([C@@H]1CCCNC1)[C@@H](C(=O)c1cnc[nH]1)n1nncc1O | 0.196 |
| C[C@H]([C@H]1CCCNC1)[C@@H](C(=O)c1cnc[nH]1)n1nncc1O | 0.186 |
| C[C@H]([C@H]1CCCNC1)[C@H](C(=O)c1cnc[nH]1)n1nncc1O | 0.000 |
| C[C@H]([C@@H]1CCCNC1)[C@H](C(=O)c1cnc[nH]1)n1nncc1O | 0.095 |

### C8H14O2 (±0.009 eV)

| isomer | ΔH relative to the lowest isomer listed (eV) |
| --- | --- |
| CO[C@H](O)/C=C\C1CCC1 | 0.058 |
| CO[C@H](O)/C=C/C1CCC1 | 0.000 |

### C9H13NS (±0.009 eV)

| isomer | ΔH relative to the lowest isomer listed (eV) |
| --- | --- |
| N#C[C@H]1CCC[C@@H]2SCC[C@H]12 | 0.000 |
| N#C[C@H]1CCC[C@@H]2SCC[C@@H]12 | 0.028 |
| N#C[C@H]1CCC[C@H]2SCC[C@H]12 | 0.023 |
| N#C[C@H]1CCC[C@H]2SCC[C@@H]12 | 0.061 |

### C11H10FN5O5S2 (±0.015 eV)

| isomer | ΔH relative to the lowest isomer listed (eV) |
| --- | --- |
| O=[N+]([O-])[C@H](/C=N\O)Sc1cc[nH]c1NS(=O)(=O)c1ncccc1F | 0.000 |
| O=[N+]([O-])[C@H](/C=N/O)Sc1cc[nH]c1NS(=O)(=O)c1ncccc1F | 0.027 |

### C5H9NO4 (±0.02 eV)

| isomer | ΔH relative to the lowest isomer listed (eV) |
| --- | --- |
| COC(=O)COC(=O)CN | 0.000 |
| COCC(=O)O/N=C/CO | 2.646 |

### C10H17FO (±0.01 eV)

| isomer | ΔH relative to the lowest isomer listed (eV) |
| --- | --- |
| C=C[C@@H](CF)C[C@H](C=C)COC | 0.004 |
| C=C[C@H](CF)C[C@H](C=C)COC | 0.000 |

### C9H14 (±0.008 eV)

| isomer | ΔH relative to the lowest isomer listed (eV) |
| --- | --- |
| C=CC/C=C(\C)CC=C | 0.005 |
| C=CC/C=C(/C)CC=C | 0.000 |